Isomers (computed, gas phase, 298.15 K, ±0.013 eV)

**C15H29F2N3**

isomer,enthalpy above the lowest of these (eV)
CC(C)(CN)[C@@H]1CC[C@@H]2[C@H](C(F)F)CCC[C@@]2(NN)C1,0.413
CC(C)(CN)[C@@H]1CC[C@@H]2[C@@H](C(F)F)CCC[C@]2(NN)C1,0.270
CC(C)(CN)[C@@H]1CC[C@@H]2[C@H](C(F)F)CCC[C@]2(NN)C1,0.226
CC(C)(CN)[C@@H]1CC[C@H]2[C@@H](C(F)F)CCC[C@@]2(NN)C1,0.000

**C16H30O3S**

isomer,enthalpy above the lowest of these (eV)
CC(C)[C@@]1(OCCO[C@@H]2CCC[C@@H](C)C2)OCCCS1,0.133
CC(C)[C@@]1(OCCO[C@H]2CCC[C@@H](C)C2)OCCCS1,0.000

**C14H16N2O2**

isomer,enthalpy above the lowest of these (eV)
CC(C)(C)CC(=O)O/N=C\c1ccc(C#N)cc1,0.139
CC(C)(C)CC(=O)O/N=C/c1ccc(C#N)cc1,0.000